## Electron affinities of radicals (computed, gas phase, 298.15 K, machine-learned potential, ±0.02 eV)

| radical | anion | electron affinity (eV) |
| --- | --- | --- |
| NS(=O)(=O)c1ncoc1[N]COCCC(F)(F)F | NS(=O)(=O)c1ncoc1[N-]COCCC(F)(F)F | 2.818 |
| [NH]S(=O)(=O)c1ncsn1 | [NH-]S(=O)(=O)c1ncsn1 | 3.643 |
| [NH]S(=O)(=O)c1ncoc1NCOCCC(F)(F)F | [NH-]S(=O)(=O)c1ncoc1NCOCCC(F)(F)F | 3.656 |
| [NH]S(=O)(=O)c1nn[nH]n1 | [NH-]S(=O)(=O)c1nn[nH]n1 | 3.794 |
| [NH]S(=O)(=O)c1ncno1 | [NH-]S(=O)(=O)c1ncno1 | 4.120 |
| NS(=O)(=O)C1=N[N]N=N1 | NS(=O)(=O)c1nn[n-]n1 | 5.013 |